Isomers (computed, gas phase, 298.15 K, ±0.3 kcal/mol):

**C14H20ClF3N2OS**

isomer,relative enthalpy (kcal/mol)
FC(F)(F)O[C@H]1C[C@H](Cl)CS[C@H](/N=C/[C@H]2C[C@H]3CCN[C@@H]32)C1,23.1
FC(F)(F)O[C@H]1C[C@H](Cl)CS[C@H](/N=C\[C@@H]2C[C@H]3CCN[C@H]32)C1,0.0

**C8H15NOS**

isomer,relative enthalpy (kcal/mol)
CS[C@@H]1CC[C@H](C(N)=O)CC1,1.3
CS[C@@H]1CC[C@@H](C(N)=O)CC1,0.0

**C6H8OS**

isomer,relative enthalpy (kcal/mol)
C#C[C@H](O)/C=C/SC,25.7
CC#C/C=C/[C@H](O)S,14.2
C=C[C@H](C=O)/C=C\S,0.0